Proton affinities, calculated (gas phase, 298.15 K, ±0.5 kcal/mol)

**Nc1ccc(-c2cc(=O)cco2)cc1**

ion formed: atom, proton affinity (kcal/mol)
- [NH3+]c1ccc(-c2cc(=O)cco2)cc1: N, 204.6

**CC(=O)C(=O)CCCO**

- CC(=O)C(=[OH+])CCCO: O, 206.2
- CC(=O)C(=O)CCC[OH2+]: O, 204.4
- CC(=[OH+])C(=O)CCCO: O, 204.1